**Bond strengths of O=C(O)c1cscc1S (calculated, isolated molecules, 298.15 K, ±0.5 kcal/mol)**

bond: radicals formed, bond dissociation enthalpy (kcal/mol)
C-O: O=[C]c1cscc1S + hydroxyl radical ([OH]), 109.5
C-C: O=[C]O + Sc1[c]csc1, 111.0
C-S: O=C(O)c1[c]csc1 + sulfanyl radical ([SH]), 91.7
O-H: [O]C(=O)c1cscc1S + hydrogen atom ([H]), 111.0
C-H: O=C(O)c1[c]scc1S + hydrogen atom ([H]), 118.7
C-H: O=C(O)c1cs[c]c1S + hydrogen atom ([H]), 119.1
S-H: O=C(O)c1cscc1[S] + hydrogen atom ([H]), 81.1